**Calculated heats of reaction (isolated molecules, 298.15 K, ±0.5 kcal/mol)**

| reaction | ΔH (kcal/mol) |
| --- | --- |
| CC(=O)CC1C=N1 + [H][H] ⇌ CC(O)CC1C=N1 | -15.1 |
| CC(=O)CC1C=N1 + ClCl ⇌ O=C(CCl)CC1C=N1 + Cl | -24.4 |
| CC(=O)CC1C=N1 + NO ⇌ CC(CC1C=N1)=NO + O | -11.0 |
| CC(=O)CC1C=N1 + CN ⇌ CN=C(C)CC1C=N1 + O | 0.1 |
| CC(=O)CC1C=N1 + [H][H] ⇌ CC(=O)CC1CN1 | -35.0 |
| CC(=O)CC1C=N1 + O ⇌ CC(O)(O)CC1C=N1 | -7.2 |
| CC(=O)CC1C=N1 + ClCl ⇌ CC(=O)CC1(Cl)C=N1 + Cl | -30.8 |
| CC(=O)CC1C=N1 + C#N ⇌ CC(O)(C#N)CC1C=N1 | -12.7 |
| CC(=O)OC1C=N1 + ClCl ⇌ CC(=O)OC1(Cl)C=N1 + Cl | -28.5 |
| CC(=O)OC1C=N1 + [H][H] ⇌ CC(=O)OC1CN1 | -33.9 |
| CC(=O)OC1C=N1 + C ⇌ CC + O=COC1C=N1 | 10.3 |
| CC(=O)OC1C=N1 + ClCl ⇌ O=C(CCl)OC1C=N1 + Cl | -22.7 |
| CC(=O)OC1C=N1 + O ⇌ CC(=O)O + OC1C=N1 | 0.1 |
| CC(C)C1C=N1 + ClCl ⇌ CC(C)C1(Cl)C=N1 + Cl | -32.4 |
| CC(C)C1C=N1 + ClCl ⇌ CC(C)(Cl)C1C=N1 + Cl | -33.5 |
| CC(C)C1C=N1 + [H][H] ⇌ CC(C)C1CN1 | -35.6 |
| CC(C)C1C=N1 + C ⇌ CC1C=N1 + CCC | 4.4 |
| COC(=O)C1C=N1 + ClCl ⇌ O=C(OCCl)C1C=N1 + Cl | -28.1 |
| COC(=O)C1C=N1 + ClCl ⇌ COC(=O)C1(Cl)C=N1 + Cl | -26.8 |
| COC(=O)C1C=N1 + C ⇌ CC1C=N1 + COC=O | 9.0 |
| COC(=O)C1C=N1 + O ⇌ CO + O=C(O)C1C=N1 | 5.1 |
| COC(=O)C1C=N1 + [H][H] ⇌ COC(=O)C1CN1 | -36.4 |
| CS(=O)C1C=N1 + ClCl ⇌ CS(=O)C1(Cl)C=N1 + Cl | -29.8 |
| CS(=O)C1C=N1 + ClCl ⇌ O=S(CCl)C1C=N1 + Cl | -25.3 |
| CS(=O)C1C=N1 + [H][H] ⇌ CS(=O)C1CN1 | -37.2 |
| C[Si](C)(C)C1C=N1 + ClCl ⇌ C[Si](C)(CCl)C1C=N1 + Cl | -26.4 |
| C[Si](C)(C)C1C=N1 + ClCl ⇌ C[Si](C)(C)C1(Cl)C=N1 + Cl | -33.9 |
| C[Si](C)(C)C1C=N1 + [H][H] ⇌ C[Si](C)(C)C1CN1 | -35.1 |
| FC(F)(F)C1C=N1 + [H][H] ⇌ FC(F)(F)C1CN1 | -35.8 |
| FC(F)(F)C1C=N1 + ClCl ⇌ FC(F)(F)C1(Cl)C=N1 + Cl | -26.9 |
| FC(F)(F)C1C=N1 + C ⇌ CC1C=N1 + FC(F)F | 5.8 |
| N#CC1C=N1 + [H][H] ⇌ N#CC1CN1 | -35.4 |
| N#CC1C=N1 + C ⇌ C#N + CC1C=N1 | 5.9 |
| N#CC1C=N1 + ClCl ⇌ N#CC1(Cl)C=N1 + Cl | -25.4 |
| N#CC1C=N1 + O ⇌ NC(=O)C1C=N1 | -21.7 |